Calculated geometry and vibrations (isolated molecules, Å, at the energy minimum)

N[C@@H](Br)CCc1ccccc1, C9H12BrN:

Harmonic vibrations (cm^-1): 27, 48, 68, 144, 180, 260, 301, 332, 365, 392, 411, 472, 508, 515, 594, 628, 712, 761, 779, 800, 839, 862, 929, 955, 989, 1004, 1006, 1019, 1049, 1059, 1100, 1149, 1173, 1187, 1200, 1204, 1230, 1240, 1312, 1331, 1356, 1374, 1379, 1447, 1475, 1487, 1497, 1534, 1632, 1654, 1673, 3031, 3052, 3079, 3109, 3144, 3165, 3177, 3186, 3196, 3207, 3530, 3624
Zero-point energy: 121.7 kcal/mol
Entropy at 298.15 K (vibrations below 60 cm^-1 counted as 60): 437.5 J/(mol K)
Rotational constants (GHz): 1.480, 0.428, 0.385

23
N[C@@H](Br)CCc1ccccc1 C9H12BrN
H 1.802 0.792 1.005
Br 1.995 -1.415 -2.157
C -2.654 -0.440 -0.658
H 0.897 -1.287 1.949
H 2.754 1.513 -2.305
H 0.870 -2.043 0.364
C 1.812 0.267 -1.021
H -2.744 1.821 1.859
H -0.520 0.848 2.284
C -1.398 -0.988 -0.416
H 2.848 -0.579 0.640
C 0.763 -1.092 0.883
C -3.142 0.574 0.157
H 0.825 0.609 -1.315
H -1.017 -1.773 -1.056
H -4.119 0.998 -0.029
H -3.250 -0.807 -1.482
C -2.369 1.036 1.217
N 2.786 1.231 -1.337
C 1.870 -0.138 0.435
C -1.115 0.487 1.455
H 3.720 0.919 -1.113
C -0.613 -0.532 0.642

O=CNC(=O)NF, C2H3FN2O2:

Harmonic vibrations (cm^-1): 116, 146, 171, 206, 307, 473, 569, 597, 652, 709, 828, 1023, 1048, 1058, 1203, 1270, 1400, 1410, 1537, 1784, 1820, 3083, 3543, 3618
Zero-point energy: 40.8 kcal/mol
Entropy at 298.15 K (vibrations below 60 cm^-1 counted as 60): 344.6 J/(mol K)
Rotational constants (GHz): 4.913, 1.733, 1.291

10
O=CNC(=O)NF C2H3FN2O2
H -1.125 -0.532 0.606
C 0.399 0.649 -0.137
O 1.364 0.805 -0.840
N -0.107 1.747 0.590
F -0.885 1.332 1.687
H 0.655 2.285 0.988
N -0.347 -0.495 -0.033
H 0.801 -1.507 -1.435
O -0.699 -2.647 -0.659
C -0.056 -1.637 -0.768